**Proton affinities, calculated (gas phase, 298.15 K, machine-learned potential, ±3 kJ/mol)**

NCC1NCNCC1C=O:

ion formed: atom; proton affinity (kJ/mol)
- NCC1[NH2+]CNCC1C=O: N; 991
- [NH3+]CC1NCNCC1C=O: N; 967
- NCC1NC[NH2+]CC1C=O: N; 966

NCC1c2[nH]ccc2CCOC1COc1ccc(O)nc1:

- [NH3+]CC1c2[nH]ccc2CCOC1COc1ccc(O)nc1: N; 981
- NCC1c2[nH]ccc2CCOC1COc1ccc(O)[nH+]c1: N; 952
- NCC1c2[nH]ccc2CCOC1COc1ccc([OH2+])nc1: O; 763

NCC=Cc1ncns1:

- [NH3+]CC=Cc1ncns1: N; 950
- NCC=Cc1[nH+]cns1: N; 908
- NCC=Cc1nc[nH+]s1: N; 888

NCCC(F)OC1CCCCC1:

- [NH3+]CCC(F)OC1CCCCC1: N; 954

NCCC(O)(CCO)n1c(F)nnc1[N+](=O)[O-]:

- NCCC(O)(CCO)n1c([N+](=O)[O-])n[nH+]c1F: N; 918
- [NH3+]CCC(O)(CCO)n1c(F)nnc1[N+](=O)[O-]: N; 912
- NCCC(O)(CCO)n1c(F)n[nH+]c1[N+](=O)[O-]: N; 904

NCCC1CCCC1:

- [NH3+]CCC1CCCC1: N; 932

NCCC1Cc2cccc(C(N)=O)c2SC1S:

- NC(=O)c1cccc2c1SC(S)C(CC[NH3+])C2: N; 987
- NCCC1Cc2cccc(C(N)=[OH+])c2SC1S: O; 940
- NCCC1Cc2cccc(C(N)=O)c2[SH+]C1S: S; 901

NCCCS(=O)(=O)c1ncc2ccccc2n1:

- [NH3+]CCCS(=O)(=O)c1ncc2ccccc2n1: N; 985
- NCCCS(=O)(=O)c1ncc2ccccc2[nH+]1: N; 955
- NCCCS(=O)(=O)c1nc2ccccc2c[nH+]1: N; 948

NCCNC(=O)c1cc(COc2cc(F)ncn2)n[nH]1:

- [NH3+]CCNC(=O)c1cc(COc2cc(F)ncn2)n[nH]1: N; 955
- NCCNC(=O)c1cc(COc2cc(F)ncn2)[nH+][nH]1: N; 953
- NCCNC(=O)c1cc(COc2cc(F)nc[nH+]2)n[nH]1: N; 927
- NCCNC(=O)c1cc(COc2cc(F)[nH+]cn2)n[nH]1: N; 903
- NCCNC(=[OH+])c1cc(COc2cc(F)ncn2)n[nH]1: O; 897

NCCOC(=O)C1CC1C(=O)Nc1cnc2ccccc2n1:

- [NH3+]CCOC(=O)C1CC1C(=O)Nc1cnc2ccccc2n1: N; 982
- NCCOC(=O)C1CC1C(=O)Nc1c[nH+]c2ccccc2n1: N; 954
- NCCOC(=O)C1CC1C(=O)Nc1cnc2ccccc2[nH+]1: N; 950
- NCCOC(=O)C1CC1C(=[OH+])Nc1cnc2ccccc2n1: O; 930